Distorted molecules: calculated positions (Å), displacements from the relaxed shape (Å), forces (eV/Å, ±0.009) and work on the way back, half of force times distance (eV); atoms in the order of the SMILES, hydrogens last

## CO/C(Cc1ccc(C#N)cc1)=N\CCN

atom x y z dx dy dz Fx Fy Fz work
C1 1.726 -0.977 -2.082 0.000 0.000 0.000 0.003 0.026 -0.012 0.000
O2 0.339 -0.658 -2.030 0.000 0.000 0.000 0.000 -0.023 -0.016 0.000
C3 -0.065 0.458 -1.371 0.000 0.000 0.000 0.057 0.017 0.038 0.000
C4 0.925 1.224 -0.537 0.000 0.000 0.000 0.038 -0.003 -0.046 0.000
C5 1.245 0.520 0.763 0.000 0.000 0.000 -0.053 0.230 -0.411 0.000
C6 0.245 -0.147 1.473 0.000 0.000 0.000 0.400 1.276 -2.058 0.000
C7 0.609 -0.716 2.626 0.078 0.052 -0.054 -4.881 -3.258 3.506 0.370
C8 1.829 -0.725 3.193 0.000 0.000 0.000 2.311 0.506 0.140 0.000
C9 2.129 -1.367 4.440 0.000 0.000 0.000 -0.221 -0.033 -0.047 0.000
N10 2.377 -1.885 5.446 0.000 0.000 0.000 0.011 0.040 -0.062 0.000
C11 2.836 -0.063 2.491 0.000 0.000 0.000 0.480 0.089 0.080 0.000
C12 2.538 0.552 1.283 0.000 0.000 0.000 0.038 -0.011 0.038 0.000
N13 -1.279 0.814 -1.391 0.000 0.000 0.000 -0.044 0.009 -0.001 0.000
C14 -2.219 -0.019 -2.134 0.000 0.000 0.000 0.004 -0.015 0.034 0.000
C15 -3.621 0.500 -1.902 0.000 0.000 0.000 -0.030 0.011 -0.027 0.000
N16 -3.920 0.446 -0.474 0.000 0.000 0.000 0.002 -0.008 0.008 0.000
H17 2.147 -1.095 -1.085 0.000 0.000 0.000 0.002 -0.003 0.000 0.000
H18 2.281 -0.219 -2.634 0.000 0.000 0.000 -0.005 -0.011 0.011 0.000
H19 1.788 -1.920 -2.614 0.000 0.000 0.000 -0.001 -0.006 0.004 0.000
H20 0.457 2.183 -0.328 0.000 0.000 0.000 -0.001 0.007 0.011 0.000
H21 1.847 1.416 -1.085 0.000 0.000 0.000 0.003 0.009 -0.013 0.000
H22 -0.761 -0.179 1.076 0.000 0.000 0.000 0.001 -0.095 0.169 0.000
H23 -0.245 -1.282 3.228 0.000 0.000 0.000 1.839 1.206 -1.286 0.000
H24 3.839 -0.035 2.891 0.000 0.000 0.000 0.025 0.029 -0.044 0.000
H25 3.321 1.063 0.739 0.000 0.000 0.000 -0.001 0.002 -0.004 0.000
H26 -2.153 -1.056 -1.793 0.000 0.000 0.000 0.001 0.009 -0.009 0.000
H27 -1.977 -0.005 -3.199 0.000 0.000 0.000 0.007 -0.001 -0.016 0.000
H28 -3.697 1.509 -2.325 0.000 0.000 0.000 0.006 -0.006 0.007 0.000
H29 -4.331 -0.137 -2.432 0.000 0.000 0.000 0.015 0.007 0.009 0.000
H30 -3.278 1.064 0.007 0.000 0.000 0.000 -0.007 0.001 -0.005 0.000
H31 -4.853 0.791 -0.294 0.000 0.000 0.000 0.004 0.000 0.000 0.000

Sum of the work: 0.370 eV. Energy above the relaxed shape: 0.385 eV

## C/C(=C/[S@](C)=O)C(F)(F)F

atom x y z dx dy dz Fx Fy Fz work
C1 -0.734 -1.329 1.717 0.015 0.018 -0.053 0.139 1.236 1.904 0.038
C2 -0.232 -0.196 0.809 0.011 0.054 -0.073 0.600 -2.624 1.419 0.119
C3 0.843 -0.418 0.029 0.049 -0.007 -0.030 -1.616 1.278 -0.094 0.043
S4 1.660 0.762 -1.052 0.003 0.007 -0.052 -2.217 1.614 1.944 0.048
C5 0.598 0.623 -2.454 0.015 0.090 -0.024 -1.258 -4.787 2.245 0.252
O6 2.878 0.089 -1.322 -0.049 0.020 -0.003 3.461 -1.594 -1.162 0.099
C7 -0.997 1.024 0.997 0.010 -0.013 -0.003 -1.215 2.684 0.298 0.024
F8 -0.592 2.016 0.147 0.010 0.039 0.004 -0.839 -0.909 0.757 0.020
F9 -0.904 1.596 2.280 0.002 0.049 0.049 -0.304 -1.403 -2.217 0.089
F10 -2.345 0.752 0.759 -0.033 -0.080 -0.009 1.981 0.800 0.469 0.067
H11 -0.149 -2.202 1.673 -0.007 0.038 0.024 0.956 -0.970 -0.605 0.029
H12 -1.748 -1.630 1.578 0.037 -0.041 0.044 -0.758 0.111 -0.548 0.028
H13 -0.690 -1.090 2.831 0.022 -0.053 0.018 0.034 0.335 -1.417 0.021
H14 1.269 -1.403 -0.008 -0.046 -0.039 -0.030 0.349 -0.190 -0.052 0.004
H15 -0.384 0.883 -2.138 0.029 -0.021 0.062 -0.720 0.813 -0.161 0.024
H16 0.540 -0.505 -2.683 -0.027 0.019 0.004 0.284 1.651 -0.035 -0.012
H17 1.054 1.137 -3.185 0.024 0.028 0.051 1.126 1.957 -2.748 0.029

Sum of the work: 0.923 eV. Energy above the relaxed shape: 0.927 eV

## C[S@](=O)CC(=O)[C@H](O)c1ccncc1

atom x y z dx dy dz Fx Fy Fz work
C1 1.278 -1.548 -1.448 0.000 0.000 0.000 -0.016 -0.023 -0.014 0.000
S2 0.321 -0.618 -2.648 0.000 0.000 0.000 0.005 -0.028 -0.001 0.000
O3 0.557 0.826 -2.356 0.000 0.000 0.000 0.004 0.024 -0.001 0.000
C4 -1.338 -1.027 -2.029 0.000 0.000 0.000 0.002 -0.002 0.024 0.000
C5 -1.499 -0.894 -0.529 0.000 0.000 0.000 -0.012 0.021 -0.004 0.000
O6 -1.614 -1.880 0.160 0.000 0.000 0.000 0.007 -0.025 0.009 0.000
C7 -1.517 0.517 0.081 0.000 0.000 0.000 0.042 0.120 -0.104 0.000
O8 -1.633 1.515 -0.890 0.000 0.000 0.000 -0.025 0.026 -0.071 0.000
C9 -0.331 0.697 1.018 0.000 0.000 0.000 -0.503 -1.328 0.935 0.000
C10 -0.194 -0.214 2.124 -0.056 -0.064 0.016 4.628 5.327 -1.305 0.310
C11 0.963 0.054 2.928 0.000 0.000 0.000 -1.381 -0.886 -0.357 0.000
N12 1.865 1.023 2.743 0.000 0.000 0.000 -0.334 -0.189 -0.125 0.000
C13 1.664 1.830 1.701 0.000 0.000 0.000 -0.010 0.054 -0.052 0.000
C14 0.595 1.713 0.818 0.000 0.000 0.000 -0.029 -0.233 0.244 0.000
H15 0.954 -2.588 -1.462 0.000 0.000 0.000 0.006 0.016 -0.004 0.000
H16 2.315 -1.470 -1.760 0.000 0.000 0.000 0.020 0.001 -0.007 0.000
H17 1.151 -1.114 -0.458 0.000 0.000 0.000 -0.011 0.013 0.024 0.000
H18 -1.532 -2.061 -2.311 0.000 0.000 0.000 0.002 -0.002 -0.008 0.000
H19 -1.999 -0.348 -2.564 0.000 0.000 0.000 -0.011 0.005 -0.011 0.000
H20 -2.427 0.553 0.682 0.000 0.000 0.000 -0.003 0.000 -0.002 0.000
H21 -0.826 1.498 -1.437 0.000 0.000 0.000 -0.019 -0.006 0.014 0.000
H22 -0.825 -0.957 2.312 0.000 0.000 0.000 -2.465 -2.888 0.736 0.000
H23 1.129 -0.592 3.781 0.000 0.000 0.000 0.129 0.044 0.073 0.000
H24 2.394 2.616 1.560 0.000 0.000 0.000 0.006 -0.005 0.000 0.000
H25 0.494 2.407 -0.002 0.000 0.000 0.000 -0.028 -0.035 0.005 0.000

Sum of the work: 0.310 eV. Energy above the relaxed shape: 0.300 eV

## C#CC(C)(OC)OC

atom x y z dx dy dz Fx Fy Fz work
C1 -2.545 -1.109 0.858 0.000 0.000 0.000 -0.030 -0.028 -0.037 0.000
C2 -1.537 -0.658 0.380 0.000 0.000 0.000 -0.056 -0.025 -0.097 0.000
C3 -0.333 -0.062 -0.236 0.000 0.000 0.000 -0.352 -0.308 -1.881 0.000
C4 -0.588 0.244 -1.703 0.000 0.000 0.000 -0.017 -0.195 -0.090 0.000
O5 0.686 -1.017 -0.038 0.000 0.000 0.000 -0.057 0.030 -0.080 0.000
C6 1.937 -0.671 -0.612 0.000 0.000 0.000 0.020 -0.018 -0.017 0.000
O7 -0.008 1.168 0.357 0.000 0.000 0.000 -0.656 -2.087 -0.846 0.000
C8 0.108 0.812 1.671 -0.092 -0.299 -0.090 2.552 8.707 2.324 1.524
H9 -3.429 -1.517 1.283 0.000 0.000 0.000 0.011 0.003 -0.005 0.000
H10 -0.747 -0.683 -2.249 0.000 0.000 0.000 -0.006 0.031 -0.041 0.000
H11 0.261 0.781 -2.120 0.000 0.000 0.000 0.003 -0.004 0.007 0.000
H12 -1.471 0.871 -1.788 0.000 0.000 0.000 -0.013 0.009 0.004 0.000
H13 2.224 0.348 -0.352 0.000 0.000 0.000 0.007 0.014 0.007 0.000
H14 2.658 -1.368 -0.197 0.000 0.000 0.000 -0.001 0.005 0.002 0.000
H15 1.922 -0.778 -1.697 0.000 0.000 0.000 -0.001 0.004 0.003 0.000
H16 0.507 2.109 2.058 0.000 0.000 0.000 -0.875 -3.158 -0.320 0.000
H17 -0.720 0.839 2.279 0.000 0.000 0.000 -2.155 -0.974 0.796 0.000
H18 0.979 0.393 2.014 0.000 0.000 0.000 1.627 -2.009 0.272 0.000

Sum of the work: 1.524 eV. Energy above the relaxed shape: 2.011 eV

## COC/C=C/C=C/C=C/Cl

atom x y z dx dy dz Fx Fy Fz work
C1 -1.326 -3.770 -1.432 -0.200 0.012 -0.059 17.354 0.164 0.474 1.748
O2 -0.731 -2.446 -0.871 0.024 0.057 0.043 -1.560 -5.443 -0.274 0.180
C3 -1.507 -1.621 -1.544 -0.049 -0.127 0.049 6.068 7.137 -3.025 0.676
C4 -1.025 -0.132 -1.108 0.030 0.015 -0.009 1.436 -4.824 1.986 0.024
C5 -0.114 0.103 -0.126 0.032 0.027 0.015 -4.054 3.082 -4.100 0.054
C6 0.229 1.371 0.278 0.016 -0.034 -0.024 0.239 5.524 1.343 0.108
C7 1.094 1.801 1.280 -0.031 0.143 0.019 -0.935 -10.337 -1.584 0.740
C8 1.467 2.990 1.630 -0.004 -0.006 -0.055 0.868 3.245 1.098 0.042
C9 2.341 3.206 2.554 -0.037 -0.032 -0.083 2.901 2.220 3.350 0.228
Cl10 2.861 4.863 3.050 0.072 0.031 -0.092 -0.535 -1.122 -0.550 0.011
H11 -0.937 -3.933 -2.451 -0.030 -0.036 -0.012 -0.832 0.372 0.464 -0.003
H12 -2.148 -3.961 -1.173 0.045 0.005 0.040 -12.273 -1.814 3.123 0.218
H13 -0.631 -4.618 -0.702 -0.082 -0.109 0.108 -1.956 2.186 -2.284 0.162
H14 -2.481 -1.559 -1.421 0.060 0.070 0.033 -4.872 -0.753 0.788 0.160
H15 -1.227 -1.592 -2.680 0.043 -0.029 -0.006 -0.849 -0.392 1.442 0.017
H16 -1.511 0.572 -1.593 0.045 -0.119 -0.021 -2.168 3.691 -2.113 0.246
H17 0.317 -0.665 0.222 -0.031 0.104 -0.100 3.289 -5.587 2.995 0.491
H18 -0.330 2.285 -0.169 -0.041 0.045 0.009 0.785 -1.717 0.272 0.054
H19 1.675 0.951 1.854 0.043 0.121 0.109 -1.227 1.314 -1.162 0.010
H20 1.026 3.760 1.180 0.055 -0.069 -0.026 -1.538 3.363 -1.823 0.135
H21 2.835 2.515 3.222 -0.083 0.053 0.064 -0.140 -0.306 -0.418 0.016

Sum of the work: 5.316 eV. Energy above the relaxed shape: 5.157 eV